Calculated positions (Å) and forces (meV/Å, ±9), distorted molecules. Atoms in the order of the SMILES, hydrogens last

CN(C)c1cccnc1OS(=O)(=O)O:

Energy above the relaxed shape: 7754 meV

24
positions, forces
C 0.433 0.549 2.242 5157 -1071 -2417
N 0.559 1.213 0.874 1189 -7818 2274
C 0.705 2.513 0.947 -2823 5996 -4032
C -0.185 0.561 -0.139 1071 8740 5045
C -1.063 1.417 -0.630 -3185 -5382 -7865
C -1.755 0.738 -1.930 417 7800 4940
C -1.649 -0.490 -2.092 -740 -11060 -1279
N -0.853 -1.390 -1.204 -3087 1895 -3898
C -0.232 -0.714 -0.359 4317 -8153 2131
O 0.751 -1.563 0.464 -1823 899 -2884
S 1.413 -2.863 -0.444 -3809 -3868 24332
O 2.079 -2.385 -1.367 10980 8770 -19204
O 2.231 -3.372 0.659 -2449 -773 -1997
O 0.230 -3.615 -0.712 -664 -6593 1274
H 1.384 0.810 2.814 -958 -441 -767
H -0.292 0.984 2.778 -3336 1212 1739
H 0.441 -0.553 2.096 -463 1111 529
H 1.477 2.897 1.484 2253 308 2255
H -0.291 3.078 1.348 1770 -614 -1030
H 1.049 2.909 -0.148 -1402 -462 2213
H -1.144 2.405 -0.668 -74 3801 869
H -2.516 1.299 -2.388 -503 690 -952
H -2.350 -1.175 -2.809 2018 2043 1538
H -0.342 -3.124 -1.196 -3856 2970 -2812

N/C=C/C=C/C=C\c1ccc(F)cc1:

Energy above the relaxed shape: 3901 meV

26
positions, forces
N -5.424 -0.547 -0.844 -491 7228 -3093
C -4.200 0.261 -1.124 -11176 2508 -2910
C -3.049 -0.009 -0.759 6296 -4090 2788
C -1.915 0.777 -1.006 3579 4451 -1146
C -0.557 0.642 -0.600 -4971 -146 -294
C 0.475 1.645 -0.785 -11793 1711 -4359
C 1.630 1.436 -0.565 15948 -1953 3827
C 2.334 0.364 0.368 -4305 1713 -1165
C 3.547 -0.121 -0.004 -537 -1161 3754
C 4.187 -1.021 0.865 715 -1472 -1646
C 3.500 -1.584 1.926 2242 -64 -297
F 4.113 -2.568 2.720 -1243 1548 -1209
C 2.267 -1.082 2.202 -385 -594 1052
C 1.617 -0.121 1.502 712 843 -2164
H -5.257 -1.417 -0.603 677 -5193 1099
H -6.242 -0.349 -1.526 2346 -848 1788
H -4.617 1.254 -1.641 1688 -2101 1065
H -2.894 -0.998 -0.230 -86 1096 -532
H -2.161 1.788 -1.613 532 -2183 1376
H -0.474 -0.296 -0.094 1031 -310 371
H 0.120 2.460 -1.482 564 -638 1006
H 2.591 2.039 -0.862 -2513 -263 -35
H 4.040 0.223 -0.815 1387 994 -2512
H 5.083 -1.475 0.425 -7 178 884
H 1.781 -1.493 2.998 -1264 -1130 2198
H 0.570 0.180 1.688 1051 -120 149

C[C@H](O)[C@H](O)CC(=O)O:

Energy above the relaxed shape: 398 meV

19
positions, forces
C 0.471 -2.138 -0.480 -2134 1044 -920
C 0.856 -1.176 0.615 -279 -807 819
O 0.654 -1.877 1.882 3722 607 -1408
C 0.024 0.126 0.621 548 -1167 1038
O -1.325 -0.250 0.916 793 -517 -436
C 0.168 0.888 -0.660 -2027 439 -459
C -0.548 2.228 -0.526 983 -645 -2507
O -1.340 2.498 0.312 -819 661 1092
O -0.255 3.060 -1.592 -80 -775 1168
H 0.670 -1.697 -1.461 98 -112 3
H -0.645 -2.342 -0.461 1273 178 138
H 0.989 -3.053 -0.412 640 -972 246
H 1.947 -0.956 0.504 -878 34 480
H -0.227 -1.812 2.100 -3069 348 529
H 0.416 0.703 1.476 -128 95 -380
H -1.805 0.562 1.013 -397 629 132
H -0.284 0.349 -1.542 417 528 930
H 1.173 1.098 -0.876 1484 115 -380
H -0.774 3.851 -1.431 -148 317 -87

C#CC[C@H](C)OC(=O)COC(C)=O:

Energy above the relaxed shape: 1319 meV

25
positions, forces
C -3.330 -3.998 0.078 -10 -279 -36
C -2.726 -3.110 -0.447 567 735 -619
C -2.001 -1.989 -1.048 -907 272 -710
C -1.120 -1.310 -0.029 -58 462 -1756
C -1.895 -0.697 1.106 3979 6013 -2271
O -0.421 -0.298 -0.868 -877 -280 384
C 0.720 0.159 -0.404 1256 -2164 4535
O 1.251 -0.267 0.670 -1362 1604 -3747
C 1.232 1.218 -1.288 3190 -818 -1783
O 2.462 1.795 -0.787 -477 -250 -259
C 2.278 2.560 0.287 -3658 826 2492
C 3.519 3.051 0.925 -483 -2614 2927
O 1.145 2.788 0.789 2812 -653 -1799
H -3.806 -4.856 0.434 -410 -514 395
H -1.412 -2.282 -1.928 -60 -246 400
H -2.736 -1.266 -1.448 210 -194 273
H -0.373 -2.028 0.225 519 -217 880
H -2.594 0.135 0.711 921 -1620 767
H -2.297 -1.420 1.619 -2740 -3652 2784
H -1.081 -0.199 1.767 -1572 -598 -872
H 0.532 1.969 -1.426 -1453 1289 -184
H 1.534 0.795 -2.317 -584 487 1650
H 4.131 3.467 0.240 2190 1318 -2199
H 4.036 2.122 1.365 -603 1292 -753
H 3.357 3.728 1.770 -388 -201 -498

O=C(Cc1ccco1)OC(=O)CC1CCC1:

Energy above the relaxed shape: 2107 meV

30
positions, forces
O 0.397 -3.547 2.352 -865 -2867 4123
C -0.111 -2.629 1.793 -1435 -3090 1522
C -1.566 -2.225 1.931 101 513 197
C -2.179 -1.782 0.656 101 -88 28
C -2.620 -0.583 0.196 14 -15 -61
C -3.056 -0.805 -1.151 -3 56 -21
C -2.840 -2.118 -1.402 14 -35 20
O -2.306 -2.732 -0.313 -40 66 0
O 0.651 -2.322 0.855 1773 8246 -5059
C 0.557 -0.545 0.860 -357 62 607
O 0.185 0.081 1.814 824 -2119 -1550
C 1.018 0.014 -0.453 46 -673 -98
C 1.193 1.511 -0.418 -3 154 210
C 1.760 2.211 -1.672 25 -42 -65
C 2.529 3.164 -0.732 -35 -12 29
C 2.370 2.108 0.386 -22 14 -1
H -2.082 -3.089 2.345 78 9 2
H -1.616 -1.411 2.651 -167 -22 25
H -2.621 0.340 0.748 -30 14 12
H -3.475 -0.087 -1.833 -7 1 -4
H -3.010 -2.745 -2.258 -2 9 10
H 0.268 -0.285 -1.193 1 -74 61
H 1.945 -0.490 -0.731 -16 -70 20
H 0.263 1.989 -0.109 -20 5 -21
H 2.445 1.550 -2.206 -4 9 9
H 1.055 2.639 -2.382 -5 -15 12
H 1.946 4.057 -0.514 9 -11 -3
H 3.536 3.457 -1.016 -6 -14 -3
H 3.214 1.419 0.396 27 -15 2
H 2.171 2.447 1.399 4 6 -2

C=CCC/N=C\CCO:

Energy above the relaxed shape: 2638 meV

22
positions, forces
C 0.013 2.287 -0.832 149 -2489 -820
C 0.494 1.179 -1.469 -154 4244 1029
C -0.376 0.432 -2.326 788 -3576 -2045
C -0.373 -0.997 -1.726 -9504 561 -2774
N -1.401 -0.975 -0.664 940 -313 2364
C -0.993 -1.057 0.569 1311 1189 -8
C 0.489 -1.078 1.146 -5706 -835 2040
C 0.633 -0.163 2.325 -346 4483 -4130
O -0.154 -0.472 3.319 -3711 -1717 3791
H -1.019 2.494 -0.710 -958 84 -530
H 0.614 2.889 -0.263 1629 1257 1305
H 1.571 1.038 -1.405 -235 -432 -293
H 0.161 0.087 -3.290 -927 1672 769
H -1.427 0.824 -2.482 1492 -516 199
H -0.931 -1.701 -2.510 1587 1233 1318
H 0.461 -1.395 -1.461 5592 -2058 1480
H -1.635 -0.871 1.451 -532 -472 -1020
H 1.139 -0.896 0.442 3617 1165 -3543
H 0.648 -2.046 1.533 265 -1458 344
H 0.355 0.985 1.954 1316 -2487 671
H 1.598 -0.315 2.624 3111 645 536
H -0.134 0.126 4.077 279 -178 -684

C=C=CCC(F)F:

Energy above the relaxed shape: 8988 meV

13
positions, forces
C -2.499 -0.448 -1.327 21610 -3934 28591
C -1.283 0.005 -0.572 -9894 -2239 -6551
C -0.573 0.673 0.199 4783 979 1977
C 0.955 0.276 -0.229 -2825 13251 12104
C 1.629 -0.109 0.939 2986 -6491 5119
F 3.068 -0.319 0.644 -2902 950 856
F 1.507 0.640 2.181 344 -595 -3457
H -2.618 -1.534 -0.928 -88 1630 -278
H -2.956 -0.431 -1.950 -16001 2899 -24161
H -0.800 1.349 1.074 358 -1020 -1273
H 1.068 -0.034 -1.048 1643 -5398 -11259
H 1.456 1.553 -0.307 -1149 -3373 -164
H 1.254 -1.279 1.388 1134 3341 -1505

Cc1ccc([C@H]2C=CCC[C@H]2N)cc1:

Energy above the relaxed shape: 416 meV

31
positions, forces
C 0.220 -4.513 0.245 719 -633 -293
C 0.070 -3.052 0.431 1060 -70 -355
C 1.113 -2.203 0.088 1243 846 -799
C 0.992 -0.813 0.205 -415 -129 336
C -0.211 -0.251 0.713 1437 214 -575
C -0.355 1.249 0.826 -1977 722 1106
C 0.900 1.972 1.219 -976 -1075 -238
C 1.543 2.756 0.386 1248 1129 -846
C 1.123 3.020 -1.050 -739 1297 805
C 0.018 2.064 -1.498 346 449 -547
C -1.036 1.932 -0.419 1103 -2775 -62
N -2.196 1.142 -0.811 -880 -249 -1268
C -1.229 -1.111 1.084 672 -569 -233
C -1.066 -2.490 0.933 -2384 -288 791
H -0.220 -4.850 -0.694 108 26 -93
H 1.279 -4.829 0.280 -484 263 -216
H -0.267 -5.057 1.022 -482 -365 605
H 2.064 -2.587 -0.355 -944 109 565
H 1.847 -0.170 -0.049 -547 -288 99
H -1.099 1.417 1.675 778 -218 -899
H 1.245 1.750 2.203 390 117 547
H 2.458 3.262 0.725 -408 -190 -162
H 1.997 2.986 -1.688 128 -60 -226
H 0.729 4.092 -1.104 526 -1217 13
H 0.473 1.082 -1.718 -403 249 39
H -0.452 2.457 -2.414 214 -273 152
H -1.398 2.863 -0.107 -372 1531 407
H -1.952 0.191 -1.134 118 807 409
H -2.669 1.575 -1.634 559 -325 978
H -2.124 -0.720 1.498 -658 264 216
H -1.930 -3.154 1.216 1023 702 -253